## Vibrations of C1CCSc2nn[nH]c2CC1, C7H11N3S, calculated (gas phase, harmonic)

Vibrational wavenumbers, cm⁻¹: 88, 125, 166, 176, 235, 298, 320, 366, 386, 436, 487, 519, 590, 648, 662, 720, 743, 788, 810, 860, 927, 950, 1007, 1024, 1043, 1059, 1077, 1117, 1148, 1166, 1188, 1219, 1252, 1264, 1274, 1304, 1326, 1353, 1364, 1384, 1400, 1402, 1476, 1478, 1482, 1491, 1494, 1501, 1605, 3026, 3035, 3039, 3042, 3052, 3073, 3078, 3086, 3094, 3110, 3655
Zero-point energy: 481.4 kJ/mol
Entropy at 298.15 K (vibrations below 60 cm^-1 counted as 60): 399.4 J/(mol K)
Rotational constants (GHz): 1.342, 0.995, 0.703